# Bonds broken and formed (calculated, isolated molecules, 298.15 K, bond dissociation enthalpies in kJ/mol, from a machine-learned potential, ±1.8 kJ/mol)

CCC1=CCC1 + water (O) -> methanol (CO) + CC1=CCC1: ΔH 60.1 kJ/mol
  broken: C-C in CCC1=CCC1 312.2, O-H in water (O) 496.4
  formed: C-O in methanol (CO) 384.1, C-H in CC1=CCC1 364.4